Calculated bond lengths and angles (gas phase, atoms numbered as in the SMILES, hydrogens last):

O=C(N[C@@H]1C[C@H]2CCO[C@H]2N1)c1cccnn1:

bond: length (Å)
O1=C2: 1.222
C2-N3: 1.343
N3-C4: 1.441
C4-C5: 1.533
C5-C6: 1.539
C6-C7: 1.528
C7-C8: 1.519
C8-O9: 1.425
O9-C10: 1.433
C10-N11: 1.439
C2-C12: 1.506
C12:C13: 1.394
C13:C14: 1.375
C14:C15: 1.395
C15:N16: 1.330
N16:N17: 1.331
N11-C4: 1.454
N17:C12: 1.330
C10-C6: 1.545
N3-H18: 1.009
C4-H19: 1.093
C5-H20: 1.089
C5-H21: 1.089
C6-H22: 1.087
C7-H23: 1.090
C7-H24: 1.088
C8-H25: 1.095
C8-H26: 1.087
C10-H27: 1.087
N11-H28: 1.011
C13-H29: 1.079
C14-H30: 1.080
C15-H31: 1.081

angle: value (degrees)
O1-C2-N3: 125.2
O1-C2-C12: 120.4
N3-C2-C12: 114.4
C2-N3-C4: 122.9
N3-C4-C5: 114.4
N3-C4-N11: 109.3
C5-C4-N11: 102.0
C4-C5-C6: 105.3
C5-C6-C7: 114.6
C5-C6-C10: 104.2
C7-C6-C10: 103.2
C6-C7-C8: 102.1
C7-C8-O9: 104.4
C8-O9-C10: 109.5

CC(C)(C)[C@@H]1CCCCCC[C@H]1NC(=O)c1ccccc1:

bond: length (Å)
C1-C2: 1.532
C2-C3: 1.532
C2-C4: 1.531
C2-C5: 1.563
C5-C6: 1.542
C6-C7: 1.530
C7-C8: 1.527
C8-C9: 1.534
C9-C10: 1.525
C10-C11: 1.524
C11-C12: 1.536
C12-N13: 1.457
N13-C14: 1.352
C14=O15: 1.224
C14-C16: 1.499
C16:C17: 1.395
C17:C18: 1.391
C18:C19: 1.390
C19:C20: 1.392
C20:C21: 1.388
C12-C5: 1.550
C21:C16: 1.394
C1-H22: 1.089
C1-H23: 1.092
C1-H24: 1.091
C3-H25: 1.089
C3-H26: 1.091
C3-H27: 1.091
C4-H28: 1.091
C4-H29: 1.089
C4-H30: 1.091
C5-H31: 1.098
C6-H32: 1.091
C6-H33: 1.088
C7-H34: 1.095
C7-H35: 1.093
C8-H36: 1.094
C8-H37: 1.091
C9-H38: 1.091
C9-H39: 1.094
C10-H40: 1.093
C10-H41: 1.092
C11-H42: 1.092
C11-H43: 1.089
C12-H44: 1.091
N13-H45: 1.004
C17-H46: 1.082
C18-H47: 1.081
C19-H48: 1.081
C20-H49: 1.081
C21-H50: 1.080

angle: value (degrees)
C1-C2-C3: 106.7
C1-C2-C4: 109.3
C1-C2-C5: 109.2
C3-C2-C4: 107.8
C3-C2-C5: 112.4
C4-C2-C5: 111.3
C2-C5-C6: 110.8
C2-C5-C12: 111.5
C6-C5-C12: 114.2
C5-C6-C7: 116.3
C6-C7-C8: 118.3
C7-C8-C9: 115.3
C8-C9-C10: 113.9
C9-C10-C11: 115.9

CCO[C@@H]1CC[C@H](C(N)=O)C[C@@](C#N)(OC(N)=O)S1:

bond: length (Å)
C1-C2: 1.507
C2-O3: 1.429
O3-C4: 1.390
C4-C5: 1.516
C5-C6: 1.520
C6-C7: 1.526
C7-C8: 1.526
C8-N9: 1.356
C8=O10: 1.218
C7-C11: 1.538
C11-C12: 1.542
C12-C13: 1.475
C13#N14: 1.156
C12-O15: 1.441
O15-C16: 1.356
C16-N17: 1.348
C16=O18: 1.208
C12-S19: 1.830
S19-C4: 1.851
C1-H20: 1.089
C1-H21: 1.087
C1-H22: 1.088
C2-H23: 1.092
C2-H24: 1.095
C4-H25: 1.097
C5-H26: 1.092
C5-H27: 1.093
C6-H28: 1.090
C6-H29: 1.090
C7-H30: 1.089
N9-H31: 1.005
N9-H32: 1.003
C11-H33: 1.092
C11-H34: 1.090
N17-H35: 1.001
N17-H36: 1.001

angle: value (degrees)
C1-C2-O3: 107.9
C2-O3-C4: 114.1
O3-C4-C5: 109.6
O3-C4-S19: 113.1
C5-C4-S19: 114.0
C4-C5-C6: 116.4
C5-C6-C7: 114.1
C6-C7-C8: 109.7
C6-C7-C11: 113.0
C8-C7-C11: 106.8
C7-C8-N9: 114.2
C7-C8-O10: 122.7
N9-C8-O10: 123.0
C7-C11-C12: 118.5